Tautomeric equilibria (calculated, isolated molecules, 298.15 K, from a machine-learned potential, ±0.5 kcal/mol)

tautomer A                  tautomer B                  ΔH (A to B) (kcal/mol)  ΔG (A to B) (kcal/mol)  B at equilibrium (%)
CN(C=C(O)O)C(O)=CC(C)(C)C   CN(CC(=O)O)C(=O)CC(C)(C)C   -46.1                   -46.0                   >99
CN(C=C(O)O)C(=O)CC(C)(C)C   CN(CC(=O)O)C(=O)CC(C)(C)C   -20.3                   -20.5                   >99
CN(CC(=O)O)C(O)=CC(C)(C)C   CN(CC(=O)O)C(=O)CC(C)(C)C   -24.7                   -25.0                   >99
CN(CC(=O)O)C(O)=CC1CC1      CN(CC(=O)O)C(=O)CC1CC1      -21.2                   -20.9                   >99
CN(C=C(O)O)C(O)=CC1CC1      CN(CC(=O)O)C(=O)CC1CC1      -43.4                   -42.8                   >99
CN(C=C(O)O)C(=O)CC1CC1      CN(CC(=O)O)C(=O)CC1CC1      -19.7                   -19.5                   >99
CN(CC(=O)O)C(O)=CCCO        CN(CC(=O)O)C(=O)CCCO        -19.6                   -21.0                   >99
CN(C=C(O)O)C(O)=CCCO        CN(CC(=O)O)C(=O)CCCO        -44.4                   -44.4                   >99
CN(C=C(O)O)C(=O)CCCO        CN(CC(=O)O)C(=O)CCCO        -20.5                   -21.1                   >99
CN(C=C(O)O)C(=O)CCc1ccccc1  CN(CC(=O)O)C(=O)CCc1ccccc1  -22.3                   -21.1                   >99
CN(CC(=O)O)C(O)=CCc1ccccc1  CN(CC(=O)O)C(=O)CCc1ccccc1  -26.0                   -25.5                   >99
CN(C=C(O)O)C(O)=CCc1ccccc1  CN(CC(=O)O)C(=O)CCc1ccccc1  -47.8                   -46.5                   >99
CN(C=C(O)O)C(O)C=N          CN(CC(=O)O)C(=O)CN          -42.5                   -43.2                   >99
CN(CC(=O)O)C(O)C=N          CN(CC(=O)O)C(=O)CN          -20.8                   -22.5                   >99
CN(C=C(O)O)C(O)=CN          CN(CC(=O)O)C(=O)CN          -41.6                   -42.3                   >99
CN(CC(=O)O)C(O)=CN          CN(CC(=O)O)C(=O)CN          -19.6                   -20.5                   >99
CN(CC(=O)O)C(O)=CO          CN(CC(=O)O)C(=O)CO          -25.2                   -25.9                   >99
CN(C=C(O)O)C(O)=CO          CN(CC(=O)O)C(=O)CO          -47.1                   -46.9                   >99
CN(C=C(O)O)C(O)C=O          CN(CC(=O)O)C(=O)CO          -40.1                   -40.0                   >99
CN(C=C(O)O)C(=O)CO          CN(CC(=O)O)C(=O)CO          -20.1                   -20.6                   >99